## Conformers of CC(=O)N(c1cnnnc1)S(=O)(=O)[C@@H]1CCCSC1, calculated (isolated molecules, atoms numbered as in the SMILES, hydrogens last, ±0.1 kcal/mol)

conformer  shape                                                                                                 energy above the lowest (kcal/mol)
1          C1-C2-N4-C5 178°; C2-N4-C5-C6 -117°; C2-N4-S11-O12 17°; N4-S11-C14-C15 -172°; S11 on C14 equatorial   0.00
2          C1-C2-N4-C5 -9°; C2-N4-C5-C6 -67°; C2-N4-S11-O12 -49°; N4-S11-C14-C15 -178°; S11 on C14 equatorial    0.25
3          C1-C2-N4-C5 12°; C2-N4-C5-C6 64°; C2-N4-S11-O12 -180°; N4-S11-C14-C15 -55°; S11 on C14 equatorial     0.31
4          C1-C2-N4-C5 180°; C2-N4-C5-C6 -119°; C2-N4-S11-O12 34°; N4-S11-C14-C15 -64°; S11 on C14 equatorial    0.39
5          C1-C2-N4-C5 -180°; C2-N4-C5-C6 -60°; C2-N4-S11-O12 -33°; N4-S11-C14-C15 -171°; S11 on C14 equatorial  0.62